## Calculated heats of reaction (isolated molecules, 298.15 K, ±0.6 kcal/mol)

reaction: reaction enthalpy (kcal/mol)
- C=CCCC=CSC + ClCl ⇌ C=CCC(Cl)C=CSC + Cl: -30.9
- C=CCCC=CSC + BrBr ⇌ CSC=CCCC(Br)CBr: -30.3